Reaction enthalpies from bond strengths, calculated (gas phase, 298.15 K, bond dissociation enthalpies in kJ/mol, from a machine-learned potential, ±3 kJ/mol)

C=Cc1cccc(C(=O)NCCO)c1 + hydrogen sulfide, S -> C=Cc1cccc(S)c1 + O=CNCCO
Broken: C-C in C=Cc1cccc(C(=O)NCCO)c1 426.9, S-H in hydrogen sulfide, S 380.5
Formed: C-S in C=Cc1cccc(S)c1 366.4, C-H in O=CNCCO 397.3
ΔH = 807.4 - 763.7 = 43.7 kJ/mol